# Conformers (calculated, gas phase, atoms numbered as in the SMILES, hydrogens last, ±0.4 kJ/mol)

## CS[C@](Oc1onnc1NC(C)=O)([C@@H]1C[C@@H](F)C1)S(N)(=O)=O

{"conformer": "1", "shape": "C1-S2-C3-O4 -58°; S2-C3-O4-C5 -89°; C3-O4-C5-O6 28°; N8-C9-N10-C11 -133°; C9-N10-C11-C12 -176°; hydrogen bond N20-H···O13 1.97 Å", "energy_above_the_lowest_kj_per_mol": 0.0}
{"conformer": "2", "shape": "C1-S2-C3-O4 -71°; S2-C3-O4-C5 -71°; C3-O4-C5-O6 -88°; N8-C9-N10-C11 -143°; C9-N10-C11-C12 179°", "energy_above_the_lowest_kj_per_mol": 2.2}
{"conformer": "3", "shape": "C1-S2-C3-O4 -34°; S2-C3-O4-C5 174°; C3-O4-C5-O6 71°; N8-C9-N10-C11 77°; C9-N10-C11-C12 177°; hydrogen bond N10-H···O22 2.26 Å", "energy_above_the_lowest_kj_per_mol": 3.5}
{"conformer": "4", "shape": "C1-S2-C3-O4 162°; S2-C3-O4-C5 -87°; C3-O4-C5-O6 -151°; N8-C9-N10-C11 68°; C9-N10-C11-C12 -17°", "energy_above_the_lowest_kj_per_mol": 5.3}

## CS[C@H](S)N[C@@H]1CCc2nc(CN)c(C)c(Cl)c21

{"conformer": "1", "shape": "C1-S2-C3-S4 67°; S2-C3-S4-H23 -172°; S2-C3-N5-C6 -57°; C3-N5-C6-C7 -75°; N10-C11-C12-N13 -97°", "energy_above_the_lowest_kj_per_mol": 0.0}
{"conformer": "2", "shape": "C1-S2-C3-S4 62°; S2-C3-S4-H23 35°; S2-C3-N5-C6 -64°; C3-N5-C6-C7 -79°; N10-C11-C12-N13 97°", "energy_above_the_lowest_kj_per_mol": 1.2}
{"conformer": "3", "shape": "C1-S2-C3-S4 -75°; S2-C3-S4-H23 174°; S2-C3-N5-C6 -65°; C3-N5-C6-C7 -82°; N10-C11-C12-N13 -9°", "energy_above_the_lowest_kj_per_mol": 2.3}
{"conformer": "4", "shape": "C1-S2-C3-S4 -76°; S2-C3-S4-H23 173°; S2-C3-N5-C6 -65°; C3-N5-C6-C7 -83°; N10-C11-C12-N13 -106°", "energy_above_the_lowest_kj_per_mol": 3.2}
{"conformer": "5", "shape": "C1-S2-C3-S4 62°; S2-C3-S4-H23 -76°; S2-C3-N5-C6 -68°; C3-N5-C6-C7 -69°; N10-C11-C12-N13 98°", "energy_above_the_lowest_kj_per_mol": 7.9}

## CS[C@H](Sc1ncc(C(N)=O)nn1)c1ccccc1

{"conformer": "1", "shape": "C1-S2-C3-S4 -71°; S2-C3-S4-C5 166°; C3-S4-C5-N6 173°; C7-C8-C9-N10 -180°; C8-C9-N10-H25 -180°", "energy_above_the_lowest_kj_per_mol": 0.0}
{"conformer": "2", "shape": "C1-S2-C3-S4 -71°; S2-C3-S4-C5 164°; C3-S4-C5-N6 174°; C7-C8-C9-N10 -179°; C8-C9-N10-H25 -179°", "energy_above_the_lowest_kj_per_mol": 0.0}
{"conformer": "3", "shape": "C1-S2-C3-S4 -71°; S2-C3-S4-C5 167°; C3-S4-C5-N6 -9°; C7-C8-C9-N10 -179°; C8-C9-N10-H25 -180°", "energy_above_the_lowest_kj_per_mol": 1.7}
{"conformer": "4", "shape": "C1-S2-C3-S4 -172°; S2-C3-S4-C5 78°; C3-S4-C5-N6 -172°; C7-C8-C9-N10 -180°; C8-C9-N10-H25 180°", "energy_above_the_lowest_kj_per_mol": 3.8}
{"conformer": "5", "shape": "C1-S2-C3-S4 -173°; S2-C3-S4-C5 79°; C3-S4-C5-N6 9°; C7-C8-C9-N10 180°; C8-C9-N10-H25 -180°", "energy_above_the_lowest_kj_per_mol": 4.3}